Electron affinities of radicals, computed (gas phase, 298.15 K, ±0.5 kcal/mol)

| radical | anion | electron affinity (kcal/mol) |
| --- | --- | --- |
| C1CC2CCCC23C[N]C3C1 | C1CC2CCCC23C[N-]C3C1 | 17.3 |
| C1CC2CC[N]C2C1 | C1CC2CC[N-]C2C1 | 18.6 |
| C1CC2CCNCOC2C[N]1 | C1CC2CCNCOC2C[N-]1 | 22.7 |
| C1CC2CCNCC2OC[N]1 | C1CC2CCNCC2OC[N-]1 | 31.7 |